Geometry, computed (gas phase, Å, at the energy minimum):

17
C4H7N3O2S
H -1.980 2.416 1.612
O 1.931 -2.289 -1.114
C -0.078 -0.652 -1.151
O 2.263 -0.016 -0.164
S 1.443 -1.173 -0.358
N -1.188 2.583 -0.361
C -1.515 1.938 0.768
C -0.638 0.594 -0.577
N -0.619 1.735 -1.242
H -0.773 -1.487 -1.084
N -1.186 0.667 0.670
C 0.921 -1.756 1.222
H -1.302 3.552 -0.597
H 0.371 -0.966 1.725
H 0.307 -2.642 1.086
H 1.835 -2.004 1.757
H 0.207 -0.500 -2.190

Structure: CS(=O)(=O)Cc1nc[nH]n1